Enthalpies of homolysis of CC(=O)NC(O)C(=O)OCCl, calculated (gas phase, 298.15 K, machine-learned potential, ±0.5 kcal/mol):

bond  radicals formed                                 enthalpy of homolysis (kcal/mol)
N-H   CC(=O)[N]C(O)C(=O)OCCl + [H] (hydrogen atom)    110.9
O-H   CC(=O)NC([O])C(=O)OCCl + [H] (hydrogen atom)    108.6
C-H   [CH2]C(=O)NC(O)C(=O)OCCl + [H] (hydrogen atom)  98.7
C-H   CC(=O)NC(O)C(=O)O[CH]Cl + [H] (hydrogen atom)   97.6
C-O   CC(=O)NC(O)[C]=O + [O]CCl                       96.2
C-N   C[C]=O (acetyl radical) + [NH]C(O)C(=O)OCCl     96.1
C-C   [CH3] (methyl radical) + O=[C]NC(O)C(=O)OCCl    91.5
C-O   CC(=O)NC(O)C([O])=O + [CH2]Cl                   86.1
C-C   CC(=O)N[CH]O + O=[C]OCCl                        83.9
C-N   CC([NH])=O + O=C([CH]O)OCCl                     81.6
C-Cl  [CH2]OC(=O)C(O)NC(C)=O + [Cl] (chlorine atom)   80.8
C-O   CC(=O)N[CH]C(=O)OCCl + [OH] (hydroxyl radical)  79.6
C-H   CC(=O)N[C](O)C(=O)OCCl + [H] (hydrogen atom)    79.1